Bonds broken and formed (computed, isolated molecules, 298.15 K, bond dissociation enthalpies in kJ/mol, from a machine-learned potential, ±2 kJ/mol)

OCc1c[nH]c(Cl)c1 + hydrogen bromide (Br) -> Clc1cc(Br)c[nH]1 + methanol (CO): ΔH 41.1 kJ/mol
  broken: C-C in OCc1c[nH]c(Cl)c1 439.9, Br-H in hydrogen bromide (Br) 364.7
  formed: C-Br in Clc1cc(Br)c[nH]1 361.9, C-H in methanol (CO) 401.6

CC(C)(C)CC(N)C(=O)O + hydrogen peroxide (OO) -> methanol (CO) + CC(C)(O)CC(N)C(=O)O: ΔH -224.3 kJ/mol
  broken: C-C in CC(C)(C)CC(N)C(=O)O 355.8, O-O in hydrogen peroxide (OO) 209.5
  formed: C-O in methanol (CO) 384.1, C-O in CC(C)(O)CC(N)C(=O)O 405.5

CC(=O)NCC=CC(=O)COC(C)=O + hydrogen bromide (Br) -> CC(=O)Br + CC(=O)OCC(=O)C=CCN: ΔH 61.5 kJ/mol
  broken: C-N in CC(=O)NCC=CC(=O)COC(C)=O 412.3, Br-H in hydrogen bromide (Br) 364.7
  formed: C-Br in CC(=O)Br 290.0, N-H in CC(=O)OCC(=O)C=CCN 425.5

CSc1ccc(Br)[nH]1 + hydrogen chloride (Cl) -> chloromethane (CCl) + Sc1ccc(Br)[nH]1: ΔH 17.8 kJ/mol
  broken: C-S in CSc1ccc(Br)[nH]1 233.7, Cl-H in hydrogen chloride (Cl) 431.1
  formed: C-Cl in chloromethane (CCl) 349.7, S-H in Sc1ccc(Br)[nH]1 297.3